Distorted molecules: computed forces (eV/Å, ±0.009) and positions (Å); atoms in the order of the SMILES, hydrogens last

CC(=O)/C=N\OC(=O)CC#N:

Energy above the relaxed shape: 0.375 eV

{"atoms": ["C", "C", "O", "C", "N", "O", "C", "O", "C", "C", "N", "H", "H", "H", "H", "H", "H"],
 "forces": [[-0.824, -0.693, 0.04], [1.807, 1.764, 0.931], [-0.484, 0.111, -0.738], [-1.983, -1.415, -0.656], [-0.198, 0.029, -0.229], [0.564, 0.119, 0.515], [1.24, 3.013, -1.283], [-1.532, -2.672, 0.844], [-0.405, -0.504, 1.968], [0.781, 4.854, 0.39], [-1.002, -3.993, -0.409], [0.001, -0.097, -0.153], [0.175, 0.035, -0.078], [0.148, 0.126, -0.011], [0.972, 0.083, 0.598], [-0.085, 0.159, -0.303], [0.825, -0.919, -1.427]],
 "positions": [[-0.294, 2.071, -0.168], [-1.309, 1.533, -1.184], [-1.64, 2.216, -2.119], [-1.955, 0.245, -1.003], [-1.561, -0.864, -0.506], [-0.229, -0.779, -0.099], [0.18, -1.927, 0.558], [-0.486, -2.852, 0.731], [1.655, -1.81, 0.87], [2.233, -0.507, 1.06], [2.585, 0.63, 1.193], [-0.279, 3.157, -0.204], [0.687, 1.653, -0.359], [-0.59, 1.726, 0.826], [-2.976, 0.175, -1.46], [1.828, -2.405, 1.781], [2.176, -2.295, 0.109]]}

O=S(=O)(O)OC/C=C\CO:

Energy above the relaxed shape: 4.607 eV

{"atoms": ["O", "S", "O", "O", "O", "C", "C", "C", "C", "O", "H", "H", "H", "H", "H", "H", "H", "H"],
 "forces": [[-4.096, 6.637, -0.426], [3.873, -14.648, 2.265], [1.43, 5.99, -0.685], [0.548, 3.438, -0.74], [-7.086, -10.611, 1.955], [3.777, 13.477, -0.484], [1.274, -0.056, -0.294], [6.982, -1.911, -2.184], [-2.178, 4.16, 7.474], [1.917, 0.472, -2.377], [-0.448, -2.308, -1.019], [0.321, -2.272, -0.079], [0.665, 0.24, -0.475], [-0.449, 0.195, 0.795], [-2.869, -0.277, -0.901], [-1.935, -0.244, -2.017], [-0.059, -2.603, -1.262], [-1.668, 0.32, 0.456]],
 "positions": [[-2.066, -0.47, -0.282], [-1.326, -1.543, -0.578], [-1.842, -2.976, -0.835], [-0.616, -1.911, 0.869], [-0.036, -1.314, -1.639], [0.346, -0.169, -1.705], [1.43, 0.106, -0.682], [1.315, 0.709, 0.522], [0.203, 1.376, 0.903], [-0.395, 0.574, 2.17], [-0.46, -0.975, 1.379], [-0.368, 0.782, -1.627], [0.727, -0.004, -2.699], [2.396, -0.298, -1.043], [2.367, 0.815, 1.093], [-0.575, 1.572, 0.275], [0.404, 2.468, 1.417], [-1.257, 0.935, 2.156]]}

C=C[C@@H]1CC[C@H]1c1cccs1:

Energy above the relaxed shape: 0.310 eV

{"atoms": ["C", "C", "C", "C", "C", "C", "C", "C", "C", "C", "S", "H", "H", "H", "H", "H", "H", "H", "H", "H", "H", "H", "H"],
 "forces": [[0.511, -0.041, -2.214], [0.489, -0.246, 0.391], [-0.123, -0.375, 0.216], [1.138, 0.369, 0.386], [1.813, -2.704, -0.645], [0.752, -0.821, -0.145], [1.231, 0.847, 0.708], [-2.03, 0.816, -0.406], [1.397, 0.079, 0.498], [1.045, 1.086, 0.638], [-0.851, -0.875, -0.548], [0.265, -0.487, 0.623], [-0.553, 0.522, 0.424], [-0.572, 0.368, 0.378], [-0.528, 0.321, 0.204], [-0.253, 0.329, -0.116], [-0.98, -0.319, -0.143], [-1.415, 1.624, -0.237], [-0.398, 0.538, 0.704], [-0.41, 0.492, -0.059], [0.67, -0.49, 0.045], [-1.175, -0.464, -0.492], [-0.024, -0.569, -0.209]],
 "positions": [[-0.76, -2.067, 2.243], [-0.394, -2.069, 0.938], [-0.838, -1.081, -0.089], [-1.297, -1.557, -1.494], [-0.655, -0.258, -2.074], [0.214, -0.2, -0.804], [0.605, 1.081, -0.209], [1.846, 1.435, 0.331], [1.827, 2.762, 0.862], [0.608, 3.374, 0.745], [-0.504, 2.397, -0.024], [-0.388, -2.803, 2.904], [-1.444, -1.336, 2.587], [0.351, -2.807, 0.568], [-1.572, -0.424, 0.34], [-0.731, -2.461, -1.766], [-2.337, -1.686, -1.644], [-1.324, 0.526, -2.102], [-0.127, -0.418, -3.044], [1.12, -0.834, -0.931], [2.683, 0.79, 0.308], [2.735, 3.238, 1.318], [0.371, 4.393, 1.063]]}

COc1ccc([C@@H]2NC(=O)NC2=O)cc1:

Energy above the relaxed shape: 10.552 eV

{"atoms": ["C", "O", "C", "C", "C", "C", "C", "N", "C", "O", "N", "C", "O", "C", "C", "H", "H", "H", "H", "H", "H", "H", "H", "H", "H"],
 "forces": [[-3.674, 0.942, 8.768], [-1.935, 16.098, -6.136], [-3.097, -10.315, 1.375], [2.746, 1.063, -0.051], [2.48, -7.012, 4.972], [3.216, 2.951, -0.904], [-5.856, 5.407, 1.171], [-3.379, 2.412, 6.48], [-11.017, -1.135, -19.015], [16.988, 1.073, 19.746], [-10.468, 3.91, -0.604], [7.812, -8.646, -6.229], [-0.567, 2.543, 3.15], [-8.153, 2.726, -4.441], [8.973, -7.01, 7.052], [0.197, -4.822, -6.436], [1.147, 3.513, -0.763], [1.53, -0.024, -1.362], [-2.882, 0.579, -1.9], [-0.829, 1.159, -1.146], [0.293, -0.631, 0.032], [0.495, -1.437, -2.728], [4.956, -2.91, -2.281], [2.201, -0.538, 1.967], [-1.177, 0.106, -0.719]],
 "positions": [[-1.52, 3.466, -2.206], [-0.613, 3.073, -1.204], [-0.409, 1.985, -0.872], [-1.455, 1.037, -1.087], [-1.305, -0.159, -0.644], [-0.192, -0.565, 0.329], [0.049, -2.03, 0.887], [0.701, -1.9, 2.088], [1.785, -2.616, 2.322], [2.561, -2.546, 3.001], [2.152, -3.061, 0.991], [0.956, -2.648, 0.12], [0.903, -3.157, -1.042], [0.93, 0.382, 0.582], [0.52, 1.883, -0.025], [-1.525, 2.888, -2.942], [-1.486, 4.442, -2.421], [-2.572, 3.396, -1.663], [-2.196, 1.373, -1.667], [-1.893, -1.093, -0.606], [-0.959, -2.457, 0.9], [0.355, -1.342, 2.964], [2.843, -3.454, 0.553], [1.583, 0.416, 1.353], [1.323, 2.579, 0.283]]}

CC(=O)N/N=C/C=C\C(N)=O:

Energy above the relaxed shape: 0.706 eV

{"atoms": ["C", "C", "O", "N", "N", "C", "C", "C", "C", "N", "O", "H", "H", "H", "H", "H", "H", "H", "H", "H"],
 "forces": [[-0.006, 0.016, 0.02], [-0.019, -0.021, -0.048], [0.02, 0.003, 0.036], [0.02, -0.003, 0.033], [-0.017, 0.017, -0.028], [0.008, -0.014, 0.013], [0.036, -0.043, 0.027], [-0.075, -0.142, -0.177], [1.024, 0.286, 1.577], [-7.898, 2.215, -9.798], [0.396, 0.555, 0.829], [-0.001, 0.0, -0.008], [0.001, 0.0, -0.004], [0.0, -0.004, -0.007], [-0.007, 0.004, -0.008], [-0.002, -0.019, -0.018], [-0.009, 0.005, -0.011], [-0.016, 0.023, -0.013], [1.456, -1.697, 1.068], [5.09, -1.181, 6.514]],
 "positions": [[-0.002, -3.425, -1.887], [-0.829, -2.296, -2.431], [-1.507, -2.366, -3.435], [-0.794, -1.116, -1.721], [-0.054, -0.974, -0.6], [-0.102, 0.183, -0.032], [0.685, 0.359, 1.167], [0.782, 1.476, 1.911], [0.079, 2.751, 1.625], [0.418, 3.726, 2.612], [-0.676, 2.926, 0.682], [-0.32, -3.674, -0.876], [-0.126, -4.278, -2.544], [1.045, -3.135, -1.83], [-1.347, -0.347, -2.081], [-0.696, 1.007, -0.414], [1.245, -0.517, 1.473], [1.418, 1.452, 2.786], [-0.104, 4.628, 2.39], [0.955, 3.605, 3.3]]}

CC#C[C@@H]1C=C(C2CCC2)C1:

Energy above the relaxed shape: 0.523 eV

{"atoms": ["C", "C", "C", "C", "C", "C", "C", "C", "C", "C", "C", "H", "H", "H", "H", "H", "H", "H", "H", "H", "H", "H", "H", "H", "H"],
 "forces": [[-0.016, -0.011, -0.016], [-0.004, -0.002, 0.031], [0.007, 0.03, -0.024], [0.322, 0.499, 0.389], [-1.006, 6.949, 2.65], [0.912, -9.62, -3.911], [0.219, 1.321, 0.722], [0.105, 0.178, 0.119], [-0.018, 0.1, 0.023], [0.033, 0.165, 0.129], [-0.333, 0.471, 0.076], [0.004, -0.006, 0.001], [0.008, 0.013, 0.002], [0.006, 0.001, 0.001], [-0.026, 0.004, 0.014], [0.044, 0.03, 0.023], [-0.085, -0.106, -0.093], [0.001, -0.002, -0.003], [0.007, -0.012, -0.008], [-0.003, -0.005, 0.003], [0.016, -0.004, 0.008], [0.025, -0.002, -0.007], [0.02, -0.024, 0.015], [-0.126, 0.022, -0.075], [-0.113, 0.011, -0.07]],
 "positions": [[0.765, 2.077, 4.52], [0.844, 1.918, 3.071], [0.907, 1.79, 1.872], [0.952, 1.62, 0.426], [-0.382, 1.547, -0.299], [-0.201, 0.403, -0.724], [-0.955, -0.635, -1.6], [-0.259, -1.297, -2.818], [-1.037, -2.591, -2.505], [-1.22, -2.067, -1.066], [1.173, 0.155, -0.097], [1.162, 1.2, 5.028], [1.335, 2.944, 4.847], [-0.268, 2.212, 4.836], [1.656, 2.33, -0.014], [-1.189, 2.261, -0.385], [-1.894, -0.174, -1.912], [-0.389, -0.829, -3.791], [0.806, -1.424, -2.622], [-1.986, -2.615, -3.038], [-0.526, -3.541, -2.643], [-2.165, -2.249, -0.559], [-0.4, -2.389, -0.425], [1.228, -0.583, 0.703], [2.026, 0.038, -0.765]]}

C=CCC(=S)c1ccc([N+](=O)[O-])cc1:

Energy above the relaxed shape: 0.322 eV

{"atoms": ["C", "C", "C", "C", "S", "C", "C", "C", "C", "N", "O", "O", "C", "C", "H", "H", "H", "H", "H", "H", "H", "H", "H"],
 "forces": [[-0.712, -0.128, 1.077], [1.576, -0.023, -0.302], [0.177, -0.501, 0.844], [-0.014, -0.231, -0.849], [-0.008, -0.068, 0.11], [-0.404, 0.88, -0.383], [-1.264, 1.329, -0.866], [2.115, -2.371, 1.061], [-1.169, 0.646, -0.432], [-1.953, 1.399, -1.272], [1.461, -0.67, 1.173], [0.297, -0.284, 0.09], [-0.127, -0.463, -1.092], [0.608, -1.572, 1.119], [-0.366, -0.214, 0.091], [-0.054, 0.018, -0.454], [-0.454, 0.093, -0.403], [-0.06, -0.068, -0.16], [0.104, 0.675, -0.151], [0.19, -0.114, 0.343], [0.059, 0.714, 0.309], [-0.084, 0.333, -0.004], [0.081, 0.619, 0.153]],
 "positions": [[3.027, -1.175, 0.167], [2.305, -1.629, 1.219], [0.887, -2.139, 1.222], [0.132, -1.871, -0.028], [0.036, -3.018, -1.189], [-0.44, -0.537, -0.231], [-0.072, 0.518, 0.608], [-0.667, 1.818, 0.414], [-1.531, 1.984, -0.597], [-2.128, 3.292, -0.773], [-3.018, 3.439, -1.655], [-1.777, 4.209, -0.048], [-1.963, 0.954, -1.404], [-1.381, -0.271, -1.286], [4.062, -0.849, 0.263], [2.557, -1.06, -0.789], [2.844, -1.741, 2.175], [0.386, -1.684, 2.087], [0.89, -3.235, 1.408], [0.672, 0.41, 1.365], [-0.367, 2.603, 1.057], [-2.709, 1.096, -2.166], [-1.676, -1.135, -1.895]]}

N#CNC(=O)NOc1ccccc1:

Energy above the relaxed shape: 10.708 eV

{"atoms": ["N", "C", "N", "C", "O", "N", "O", "C", "C", "C", "C", "C", "C", "H", "H", "H", "H", "H", "H", "H"],
 "forces": [[5.239, -1.519, -5.462], [-5.967, 2.74, 7.099], [-6.505, -2.837, 4.655], [-4.254, -4.595, -13.527], [6.002, 3.651, 4.241], [-1.336, -1.079, -0.664], [-11.54, 0.401, -0.936], [7.978, -0.229, -0.174], [1.367, -3.566, 2.975], [-0.764, 7.771, -4.191], [3.426, -13.168, 4.699], [-7.451, 16.642, -3.419], [4.934, -3.022, 2.714], [6.774, 3.706, -0.389], [1.898, 1.793, 3.387], [-0.981, 2.626, -0.632], [-1.955, -0.338, 1.459], [-0.614, 1.264, -0.901], [3.052, -11.455, -0.472], [0.699, 1.215, -0.457]],
 "positions": [[-3.771, 0.371, 3.42], [-2.953, 0.192, 2.485], [-2.295, 0.397, 1.321], [-2.623, -0.523, 0.512], [-3.775, -1.271, 0.087], [-1.808, -0.416, -0.753], [-0.696, 0.682, -0.959], [0.407, 0.25, -0.675], [1.313, 1.36, -0.911], [2.649, 1.175, -0.533], [3.188, 0.039, -0.698], [2.459, -1.289, -0.216], [0.802, -1.031, -0.497], [-1.524, 0.847, 1.365], [-2.335, -0.812, -1.701], [0.896, 2.225, -1.233], [3.457, 1.928, -0.94], [4.255, -0.236, -0.475], [2.598, -2.169, -0.266], [0.12, -1.898, -0.288]]}